Distorted molecules, computed positions (bohr) and forces (hartree/bohr, ±0.00018). Atoms in the order of the SMILES, hydrogens last

**BC**

Energy above the relaxed shape: 0.0247 hartree

B1: at (-1.122, -0.036, 0.999); force (-0.0538, -0.0055, 0.0290)
C2: at (0.806, -0.209, -1.094); force (0.0489, -0.0586, 0.0826)
H3: at (-0.958, -1.341, 3.095); force (0.0001, 0.0247, -0.0336)
H4: at (-3.149, 1.343, 0.647); force (0.0336, -0.0190, 0.0104)
H5: at (2.051, 1.278, -0.431); force (0.0149, 0.0070, 0.0084)
H6: at (0.390, 0.380, -2.796); force (-0.0285, 0.0217, -0.0908)
H7: at (1.959, -2.043, -1.015); force (-0.0153, 0.0297, -0.0060)

**C=C[C@@H](OC(=O)CC1CC1)c1ccc(C#N)cc1**

Energy above the relaxed shape: 0.0322 hartree

C1: at (0.034, -6.442, -3.157); force (-0.0518, -0.0157, -0.0300)
C2: at (-2.036, -5.213, -2.273); force (0.1120, 0.0016, 0.0245)
C3: at (-1.759, -3.315, -0.191); force (-0.0292, -0.0053, 0.0085)
O4: at (0.739, -3.116, 0.632); force (0.0308, -0.0023, 0.0082)
C5: at (1.130, -2.175, 3.030); force (-0.0205, 0.0019, -0.0266)
O6: at (-0.595, -1.638, 4.391); force (-0.0043, -0.0015, 0.0096)
C7: at (3.810, -1.618, 3.477); force (0.0242, 0.0152, -0.0412)
C8: at (4.615, 0.751, 1.839); force (-0.0091, -0.0643, -0.0169)
C9: at (6.470, 2.529, 2.871); force (0.0052, 0.0137, -0.0135)
C10: at (3.720, 3.241, 2.538); force (-0.0041, 0.0325, 0.0025)
C11: at (-2.716, -0.776, -0.981); force (-0.0126, 0.0176, -0.0084)
C12: at (-1.671, 0.373, -3.126); force (0.0154, -0.0099, 0.0008)
C13: at (-2.392, 2.784, -3.836); force (-0.0272, 0.0048, 0.0236)
C14: at (-4.323, 4.017, -2.404); force (0.0182, -0.0052, -0.0275)
C15: at (-5.179, 6.493, -3.242); force (0.0389, -0.1149, 0.0422)
N16: at (-5.855, 8.409, -3.788); force (-0.0359, 0.1029, -0.0318)
C17: at (-5.413, 2.774, -0.345); force (-0.0278, 0.0661, -0.0068)
C18: at (-4.661, 0.487, 0.363); force (0.0331, -0.0667, 0.0188)
H19: at (1.863, -6.242, -2.431); force (0.0204, 0.0064, 0.0097)
H20: at (-0.242, -7.796, -4.773); force (0.0052, 0.0147, 0.0206)
H21: at (-3.739, -5.555, -2.986); force (-0.0698, -0.0094, -0.0275)
H22: at (-2.870, -3.959, 1.410); force (-0.0059, 0.0002, 0.0035)
H23: at (4.026, -1.094, 5.366); force (0.0044, 0.0031, 0.0322)
H24: at (5.037, -3.213, 2.965); force (-0.0047, 0.0047, 0.0035)
H25: at (4.769, 0.268, -0.181); force (-0.0026, 0.0053, 0.0120)
H26: at (7.823, 3.352, 1.594); force (0.0002, 0.0005, -0.0026)
H27: at (7.202, 2.213, 4.691); force (0.0035, -0.0027, 0.0209)
H28: at (2.632, 3.460, 4.243); force (-0.0033, -0.0017, 0.0015)
H29: at (3.271, 4.615, 1.062); force (0.0013, -0.0072, 0.0059)
H30: at (-0.163, -0.630, -4.193); force (-0.0140, 0.0083, 0.0090)
H31: at (-1.589, 3.690, -5.436); force (0.0050, 0.0065, -0.0099)
H32: at (-6.840, 3.838, 0.717); force (0.0047, -0.0083, -0.0039)
H33: at (-5.366, -0.474, 2.072); force (0.0005, 0.0093, -0.0110)

**C[C@@H](CC=O)OC(=O)CB(O)O**

Energy above the relaxed shape: 0.0443 hartree

C1: at (-1.645, 3.928, 3.008); force (-0.0001, 0.0002, -0.0005)
C2: at (-0.827, 1.252, 2.420); force (-0.0017, -0.0012, 0.0013)
C3: at (-2.704, -0.684, 3.367); force (-0.0106, 0.0106, 0.0057)
C4: at (-1.896, -3.383, 3.051); force (-0.2957, 0.1009, 0.1520)
O5: at (-0.191, -3.979, 2.176); force (0.3213, -0.1105, -0.1657)
O6: at (-0.686, 0.881, -0.273); force (0.0011, -0.0006, -0.0005)
C7: at (1.484, 1.677, -1.380); force (-0.0011, -0.0001, -0.0007)
O8: at (3.130, 2.756, -0.240); force (0.0009, 0.0002, 0.0003)
C9: at (1.569, 0.927, -4.092); force (0.0003, -0.0006, 0.0001)
B10: at (2.568, -1.878, -4.504); force (-0.0003, 0.0022, -0.0012)
O11: at (2.458, -3.768, -2.785); force (-0.0007, -0.0017, 0.0031)
O12: at (3.568, -2.386, -6.819); force (0.0000, -0.0006, 0.0005)
H13: at (-1.772, 4.198, 5.045); force (0.0000, 0.0000, 0.0001)
H14: at (-0.281, 5.265, 2.257); force (0.0003, 0.0004, -0.0001)
H15: at (-3.492, 4.309, 2.178); force (0.0004, -0.0002, 0.0002)
H16: at (1.040, 0.885, 3.206); force (0.0004, 0.0003, -0.0001)
H17: at (-3.075, -0.384, 5.379); force (-0.0003, 0.0007, -0.0004)
H18: at (-4.526, -0.457, 2.415); force (0.0000, 0.0008, 0.0003)
H19: at (-3.217, -4.804, 3.815); force (-0.0144, -0.0015, 0.0076)
H20: at (2.791, 2.227, -5.109); force (0.0002, 0.0001, -0.0001)
H21: at (-0.324, 1.033, -4.901); force (-0.0001, 0.0000, 0.0000)
H22: at (1.710, -3.408, -1.164); force (0.0005, 0.0004, -0.0018)
H23: at (4.082, -4.122, -6.942); force (0.0000, 0.0002, -0.0002)

**CN(/C=C/c1ccncc1)CCCO**

Energy above the relaxed shape: 0.0928 hartree

C1: at (-2.615, -0.664, -4.514); force (0.0177, 0.0367, -0.0453)
N2: at (-1.535, 1.343, -2.845); force (-0.0913, -0.0208, -0.1042)
C3: at (0.156, 0.723, -1.346); force (0.1489, -0.0394, 0.1224)
C4: at (1.740, -1.360, -1.153); force (-0.0615, -0.0199, -0.0682)
C5: at (3.689, -1.986, 0.545); force (0.0238, 0.0268, 0.0402)
C6: at (5.488, -3.814, 0.055); force (0.0308, -0.0290, 0.0033)
C7: at (7.644, -4.232, 1.764); force (-0.0437, -0.0377, -0.0927)
N8: at (7.913, -2.860, 3.676); force (0.0464, -0.0054, 0.0506)
C9: at (6.185, -1.196, 4.170); force (-0.0122, 0.0691, 0.0784)
C10: at (4.084, -0.567, 2.876); force (0.0045, -0.0407, -0.0616)
C11: at (-3.135, 3.283, -2.128); force (-0.0996, 0.0354, -0.0079)
C12: at (-5.431, 2.533, -0.254); force (-0.0013, -0.0985, -0.0793)
C13: at (-4.699, 1.215, 2.147); force (0.0340, 0.0227, -0.0306)
O14: at (-3.066, 2.936, 3.410); force (0.0075, -0.0092, 0.0164)
H15: at (-1.148, -1.423, -5.862); force (-0.0091, 0.0128, 0.0163)
H16: at (-3.267, -2.259, -3.520); force (-0.0141, -0.0156, 0.0186)
H17: at (-4.097, 0.215, -5.772); force (0.0132, -0.0111, 0.0198)
H18: at (0.570, 2.156, 0.073); force (-0.0021, 0.0019, -0.0004)
H19: at (1.294, -2.858, -2.633); force (0.0115, 0.0163, 0.0189)
H20: at (5.396, -4.977, -1.668); force (-0.0020, 0.0069, 0.0088)
H21: at (9.029, -5.752, 1.305); force (-0.0109, 0.0153, 0.0043)
H22: at (6.530, -0.124, 6.010); force (-0.0038, -0.0120, -0.0258)
H23: at (2.921, 0.996, 3.190); force (-0.0152, 0.0182, 0.0176)
H24: at (-4.102, 4.230, -3.883); force (0.0201, -0.0184, 0.0310)
H25: at (-2.319, 4.735, -1.046); force (0.0292, 0.0164, 0.0043)
H26: at (-6.841, 1.140, -1.455); force (0.0359, 0.0221, 0.0256)
H27: at (-6.707, 3.929, -0.043); force (-0.0325, 0.0621, 0.0149)
H28: at (-3.448, -0.324, 1.678); force (-0.0006, -0.0105, 0.0009)
H29: at (-6.278, 0.517, 3.151); force (-0.0159, -0.0024, 0.0183)
H30: at (-4.026, 4.220, 4.205); force (-0.0078, 0.0080, 0.0053)

**C=C(Br)CO/C=C\c1ccncc1**

Energy above the relaxed shape: 0.0539 hartree

C1: at (-4.730, -2.706, -1.479); force (0.0130, -0.0335, -0.0646)
C2: at (-3.732, -3.140, -3.846); force (-0.0328, 0.0108, 0.0478)
Br3: at (-5.599, -5.007, -6.262); force (0.0033, 0.0014, 0.0005)
C4: at (-1.382, -2.020, -4.854); force (0.0206, -0.0194, 0.0189)
O5: at (0.077, -0.743, -3.025); force (-0.0317, 0.0408, -0.0136)
C6: at (1.345, -2.111, -1.397); force (0.0129, -0.0154, -0.0096)
C7: at (2.429, -1.244, 0.679); force (0.0145, -0.0217, 0.0446)
C8: at (2.070, 1.155, 2.103); force (-0.0013, -0.0740, -0.0795)
C9: at (0.865, 3.043, 0.973); force (-0.0295, 0.0815, -0.0126)
C10: at (0.779, 5.374, 2.373); force (-0.0247, 0.0345, -0.0151)
N11: at (1.756, 5.763, 4.707); force (-0.0132, -0.0438, -0.0352)
C12: at (2.773, 3.522, 5.615); force (0.0207, 0.1406, 0.0950)
C13: at (3.012, 1.426, 4.411); force (0.0465, -0.0875, 0.0332)
H14: at (-6.447, -3.707, -1.038); force (-0.0022, 0.0057, 0.0073)
H15: at (-3.562, -1.809, -0.156); force (0.0075, 0.0148, 0.0192)
H16: at (-1.855, -0.650, -6.217); force (-0.0009, 0.0130, -0.0225)
H17: at (-0.156, -3.519, -5.547); force (-0.0030, -0.0023, -0.0138)
H18: at (1.665, -3.985, -2.110); force (0.0054, -0.0119, 0.0065)
H19: at (3.500, -2.804, 1.621); force (-0.0073, 0.0199, -0.0040)
H20: at (0.094, 2.973, -0.968); force (0.0065, -0.0006, 0.0186)
H21: at (-0.256, 7.123, 1.475); force (0.0241, -0.0366, 0.0178)
H22: at (3.731, 4.036, 7.529); force (-0.0185, -0.0255, -0.0329)
H23: at (4.099, -0.127, 5.291); force (-0.0098, 0.0091, -0.0059)

**C[Si](C)(C)[C@@H](N)C(=O)NCC(=O)O**

Energy above the relaxed shape: 0.0295 hartree

C1: at (3.275, -2.617, 0.064); force (-0.0041, -0.0004, 0.0080)
Si2: at (3.067, 0.751, -0.943); force (-0.0082, -0.0140, 0.0214)
C3: at (4.355, 2.912, 1.503); force (0.0014, 0.0011, -0.0020)
C4: at (4.779, 0.830, -3.882); force (-0.0202, 0.1100, -0.0325)
C5: at (-0.424, 1.556, -1.483); force (0.0020, 0.0009, -0.0023)
N6: at (-1.382, 0.431, -3.827); force (0.0004, -0.0003, 0.0000)
C7: at (-1.849, 0.598, 0.782); force (0.0005, -0.0008, 0.0010)
O8: at (-1.642, 1.618, 2.875); force (0.0000, 0.0002, -0.0004)
N9: at (-3.278, -1.463, 0.422); force (-0.0001, 0.0003, -0.0001)
C10: at (-4.437, -2.812, 2.507); force (-0.0002, 0.0001, -0.0003)
C11: at (-6.783, -1.506, 3.564); force (-0.0003, -0.0009, -0.0002)
O12: at (-8.803, -2.538, 3.668); force (0.0005, 0.0004, 0.0000)
O13: at (-6.420, 0.840, 4.403); force (0.0001, 0.0005, 0.0002)
H14: at (2.388, -2.896, 1.905); force (0.0001, -0.0023, 0.0005)
H15: at (5.243, -3.211, 0.221); force (0.0000, 0.0008, -0.0003)
H16: at (2.345, -3.862, -1.289); force (-0.0002, 0.0003, -0.0006)
H17: at (3.265, 2.753, 3.243); force (-0.0003, -0.0004, -0.0009)
H18: at (6.324, 2.458, 1.914); force (-0.0003, -0.0001, 0.0000)
H19: at (4.276, 4.876, 0.883); force (0.0001, 0.0003, 0.0002)
H20: at (6.751, 0.929, -3.773); force (0.0309, -0.0112, 0.0037)
H21: at (4.453, 3.124, -4.755); force (0.0054, -0.0576, 0.0262)
H22: at (4.107, -0.126, -5.469); force (-0.0065, -0.0275, -0.0211)
H23: at (-0.570, 3.619, -1.420); force (-0.0004, 0.0001, -0.0002)
H24: at (-0.064, 0.474, -5.206); force (-0.0006, 0.0002, -0.0001)
H25: at (-2.901, 1.391, -4.478); force (-0.0002, 0.0003, -0.0002)
H26: at (-3.324, -2.156, -1.352); force (0.0002, 0.0000, 0.0002)
H27: at (-5.000, -4.674, 1.863); force (0.0001, 0.0002, 0.0000)
H28: at (-3.060, -3.001, 4.032); force (0.0001, 0.0000, 0.0000)
H29: at (-4.638, 1.314, 4.172); force (-0.0002, -0.0001, 0.0000)

**CP(C)CC[C@@H](S)Br**

Energy above the relaxed shape: 0.0076 hartree

C1: at (-2.869, 0.879, -3.047); force (0.0001, -0.0005, -0.0005)
P2: at (-2.302, 0.889, 0.378); force (0.0004, 0.0003, 0.0000)
C3: at (-2.858, 4.249, 1.028); force (-0.0002, -0.0005, 0.0001)
C4: at (1.189, 0.950, 0.367); force (-0.0001, -0.0001, -0.0001)
C5: at (2.372, -1.625, -0.174); force (-0.0006, 0.0023, 0.0010)
C6: at (1.783, -3.631, 1.798); force (0.0106, 0.0002, -0.0030)
S7: at (2.969, -6.689, 0.860); force (-0.0770, -0.0224, 0.0169)
Br8: at (3.201, -2.617, 5.081); force (-0.0008, 0.0006, 0.0005)
H9: at (-1.818, 2.377, -3.999); force (0.0001, 0.0000, 0.0000)
H10: at (-2.321, -0.939, -3.848); force (-0.0001, 0.0004, 0.0002)
H11: at (-4.878, 1.136, -3.411); force (-0.0002, 0.0000, 0.0001)
H12: at (-1.765, 5.462, -0.231); force (0.0001, 0.0000, -0.0001)
H13: at (-2.345, 4.666, 2.977); force (0.0001, 0.0000, 0.0001)
H14: at (-4.859, 4.672, 0.794); force (-0.0001, 0.0001, 0.0000)
H15: at (1.806, 1.625, 2.216); force (0.0000, 0.0000, -0.0001)
H16: at (1.840, 2.315, -1.041); force (0.0000, 0.0002, -0.0001)
H17: at (4.423, -1.445, -0.325); force (-0.0004, 0.0001, -0.0002)
H18: at (1.698, -2.354, -1.984); force (-0.0001, -0.0001, 0.0000)
H19: at (-0.239, -3.763, 2.150); force (0.0017, -0.0049, -0.0014)
H20: at (5.170, -6.106, 0.371); force (0.0665, 0.0240, -0.0135)

**CC(=O)Cc1cccc(CCl)c1**

Energy above the relaxed shape: 0.0138 hartree

C1: at (-3.975, 2.786, 2.868); force (-0.0065, 0.0025, 0.0069)
C2: at (-4.062, 3.071, 0.085); force (-0.0077, 0.0011, -0.0360)
O3: at (-6.051, 3.059, -1.100); force (0.0171, -0.0003, 0.0104)
C4: at (-1.493, 3.391, -1.335); force (-0.0270, -0.0184, 0.0128)
C5: at (-0.238, 0.812, -1.477); force (0.0136, 0.0406, 0.0225)
C6: at (-1.148, -0.997, -3.056); force (0.0185, -0.0444, -0.0002)
C7: at (0.022, -3.430, -3.069); force (-0.0300, 0.0527, -0.0110)
C8: at (2.038, -3.864, -1.594); force (0.0257, 0.0057, 0.0284)
C9: at (3.007, -2.060, 0.053); force (-0.0139, 0.0408, 0.0121)
C10: at (5.163, -2.561, 1.847); force (-0.0065, -0.0151, -0.0188)
Cl11: at (4.137, -3.183, 4.994); force (-0.0019, 0.0025, 0.0021)
C12: at (1.849, 0.385, 0.098); force (0.0083, -0.0383, -0.0015)
H13: at (-2.613, 1.345, 3.406); force (-0.0004, -0.0021, 0.0015)
H14: at (-3.267, 4.591, 3.598); force (-0.0040, -0.0031, 0.0046)
H15: at (-5.897, 2.349, 3.553); force (0.0131, 0.0037, -0.0001)
H16: at (-0.420, 4.722, -0.246); force (0.0121, 0.0058, 0.0017)
H17: at (-1.901, 4.101, -3.195); force (-0.0018, 0.0048, -0.0060)
H18: at (-2.710, -0.648, -4.252); force (-0.0141, 0.0044, -0.0094)
H19: at (-0.682, -4.769, -4.330); force (-0.0087, -0.0229, -0.0163)
H20: at (2.973, -5.601, -1.567); force (0.0098, -0.0291, -0.0039)
H21: at (6.218, -4.240, 1.271); force (-0.0008, 0.0045, 0.0006)
H22: at (6.385, -0.949, 1.851); force (0.0080, 0.0070, 0.0061)
H23: at (2.521, 1.803, 1.439); force (-0.0025, -0.0025, -0.0066)